**Conformers of CC(C)(C)C/N=C\[C@H]1CO1, calculated (isolated molecules, atoms numbered as in the SMILES, hydrogens last, ±0.4 kJ/mol)**

conformer: shape | energy above the lowest (kJ/mol)
1: C1-C2-C5-N6 -61°; C2-C5-N6-C7 -170°; N6-C7-C8-C9 132° | 0.00
2: C1-C2-C5-N6 -60°; C2-C5-N6-C7 -158°; N6-C7-C8-C9 130° | 0.39
3: C1-C2-C5-N6 59°; C2-C5-N6-C7 129°; N6-C7-C8-C9 140° | 0.96
4: C1-C2-C5-N6 -179°; C2-C5-N6-C7 -126°; N6-C7-C8-C9 135° | 1.08
5: C1-C2-C5-N6 60°; C2-C5-N6-C7 126°; N6-C7-C8-C9 -144° | 9.27